# Enthalpies of isomers of C12H23N3O5, calculated (isolated molecules, 298.15 K, ±0.3 kcal/mol)

isomer: ΔH relative to the lowest isomer listed (kcal/mol)
- COC(=O)C[C@@]1(C(C)(C)C(=O)OC)O[C@@H](N)[C@H]1N(C)N: 0.0
- COC(=O)C[C@@]1(C(C)(C)C(=O)OC)O[C@H](N)[C@H]1N(C)N: 1.8
- COC(=O)C[C@@]1(C(C)(C)C(=O)OC)O[C@@H](N)[C@@H]1N(C)N: 2.4
- COC(=O)C[C@@]1(C(C)(C)C(=O)OC)O[C@H](N)[C@@H]1N(C)N: 4.6